# Conformers, computed (isolated molecules, atoms numbered as in the SMILES, hydrogens last, ±0.4 kJ/mol)

## COCC[C@@](N)(C#N)c1ccc(OC)cc1

conformer: shape | relative energy (kJ/mol)
- 1: C1-O2-C3-C4 -176°; O2-C3-C4-C5 60°; C3-C4-C5-N6 -75°; C4-C5-N6-H24 54°; C4-C5-C9-C10 81°; hydrogen bond N6-H···O2 2.10 Å | 0.0
- 2: C1-O2-C3-C4 -175°; O2-C3-C4-C5 60°; C3-C4-C5-N6 -75°; C4-C5-N6-H24 174°; C4-C5-C9-C10 -92°; hydrogen bond N6-H···O2 2.10 Å | 0.4
- 3: C1-O2-C3-C4 -174°; O2-C3-C4-C5 60°; C3-C4-C5-N6 166°; C4-C5-N6-H24 59°; C4-C5-C9-C10 74° | 8.2
- 4: C1-O2-C3-C4 -80°; O2-C3-C4-C5 -47°; C3-C4-C5-N6 -41°; C4-C5-N6-H24 69°; C4-C5-C9-C10 86° | 9.9
- 5: C1-O2-C3-C4 177°; O2-C3-C4-C5 -70°; C3-C4-C5-N6 -172°; C4-C5-N6-H24 -177°; C4-C5-C9-C10 67° | 11.4

## COc1ccc([C@@](C)(N)C#N)cc1

- 1: C1-O2-C3-C4 -1°; C5-C6-C7-C8 101°; C6-C7-N9-H22 60° | 0.0
- 2: C1-O2-C3-C4 179°; C5-C6-C7-C8 100°; C6-C7-N9-H22 179° | 0.9
- 3: C1-O2-C3-C4 1°; C5-C6-C7-C8 118°; C6-C7-N9-H22 52° | 10.5
- 4: C1-O2-C3-C4 0°; C5-C6-C7-C8 109°; C6-C7-N9-H22 -68° | 10.6

## COc1ccc([C@@](N)(C#N)CCl)cc1

- 1: C1-O2-C3-C4 180°; C5-C6-C7-N8 35°; C6-C7-N8-H20 64°; C6-C7-C11-Cl12 180° | 0.0
- 2: C1-O2-C3-C4 -1°; C5-C6-C7-N8 -139°; C6-C7-N8-H20 53°; C6-C7-C11-Cl12 -63° | 6.6
- 3: C1-O2-C3-C4 -1°; C5-C6-C7-N8 -154°; C6-C7-N8-H20 178°; C6-C7-C11-Cl12 60° | 12.0
- 4: C1-O2-C3-C4 180°; C5-C6-C7-N8 21°; C6-C7-N8-H20 -69°; C6-C7-C11-Cl12 64° | 12.6
- 5: C1-O2-C3-C4 179°; C5-C6-C7-N8 151°; C6-C7-N8-H20 176°; C6-C7-C11-Cl12 64° | 16.3

## COc1ccc([C@@](N)(C#N)CN(C)C)cc1

- 1: C1-O2-C3-C4 180°; C5-C6-C7-N8 -149°; C6-C7-N8-H22 68°; C6-C7-C11-N12 175°; C7-C11-N12-C13 101° | 0.0
- 2: C1-O2-C3-C4 -1°; C5-C6-C7-N8 -146°; C6-C7-N8-H22 59°; C6-C7-C11-N12 -62°; C7-C11-N12-C13 107° | 5.9
- 3: C1-O2-C3-C4 1°; C5-C6-C7-N8 37°; C6-C7-N8-H22 59°; C6-C7-C11-N12 -61°; C7-C11-N12-C13 107° | 6.7
- 4: C1-O2-C3-C4 179°; C5-C6-C7-N8 24°; C6-C7-N8-H22 -70°; C6-C7-C11-N12 67°; C7-C11-N12-C13 133° | 9.7